**Calculated tautomeric equilibria (gas phase, 298.15 K, machine-learned potential, ±1 kcal/mol)**

| tautomer A | tautomer B | ΔH (A to B) (kcal/mol) | ΔG (A to B) (kcal/mol) |
| --- | --- | --- | --- |
| CSc1c(C(=NO)C(C)=O)c(NN)cc2c(P(C)CF)noc12 | C=C(O)C(=NO)c1c(NN)cc2c(P(C)CF)noc2c1SC | 9.4 | 9.4 |
| CSc1c(C(=NO)C(C)=O)c(NN)cc2c(P(C)CF)noc12 | C=C(O)C(=NO)C1=C(SC)c2onc(P(C)CF)c2CC1=NN | 23.1 | 23.3 |
| CSc1c(C(=NO)C(C)=O)c(NN)cc2c(P(C)CF)noc12 | CSc1c(C(NO)C(C)=O)c(N=N)cc2c(P(C)CF)noc12 | 11.8 | 11.1 |
| CSc1c(C(=NO)C(C)=O)c(NN)cc2c(P(C)CF)noc12 | CSc1c(C(N=O)=C(C)O)c(NN)cc2c(P(C)CF)noc12 | 14.0 | 14.1 |